# Conformers, computed (gas phase, atoms numbered as in the SMILES, hydrogens last, ±0.4 kJ/mol)

## N#Cc1ccc(-c2cccc(B(O)O)c2)cc1

conformer: shape | relative energy (kJ/mol)
1: C5-C6-C7-C8 38°; C10-C11-B12-O13 1°; C11-B12-O13-H23 0°; C11-B12-O14-H24 180° | 0.00
2: C5-C6-C7-C8 -39°; C10-C11-B12-O13 173°; C11-B12-O13-H23 -2°; C11-B12-O14-H24 179° | 0.96
3: C5-C6-C7-C8 38°; C10-C11-B12-O13 -1°; C11-B12-O13-H23 180°; C11-B12-O14-H24 180° | 7.18

## CO[C@H]1CO[C@H](F)C1

conformer: shape; relative energy (kJ/mol)
1: C1-O2-C3-C4 78°; 0.00
2: C1-O2-C3-C4 172°; 0.14
3: C1-O2-C3-C4 174°; 0.19
4: C1-O2-C3-C4 -54°; 5.75

## CO[C@H]1CO[C@@H](F)C1

1: C1-O2-C3-C4 168°; 0.00
2: C1-O2-C3-C4 74°; 1.46
3: C1-O2-C3-C4 -66°; 7.06

## OB(O)[C@H]1CN[C@H]2COCC[C@H]2C1

conformer: shape | relative energy (kJ/mol)
1: H14-O1-B2-O3 180°; O1-B2-O3-H15 180°; O1-B2-C4-C5 62° | 0.00
2: H14-O1-B2-O3 0°; O1-B2-O3-H15 -1°; O1-B2-C4-C5 -37° | 2.10
3: H14-O1-B2-O3 0°; O1-B2-O3-H15 1°; O1-B2-C4-C5 -73° | 2.46
4: H14-O1-B2-O3 0°; O1-B2-O3-H15 -1°; O1-B2-C4-C5 -30° | 5.87
5: H14-O1-B2-O3 -1°; O1-B2-O3-H15 0°; O1-B2-C4-C5 -70° | 5.97

## OB(O)[C@H]1CN[C@H]2COCC[C@@H]2C1

1: H14-O1-B2-O3 176°; O1-B2-O3-H15 -1°; O1-B2-C4-C5 -28°; B2 on C4 axial; C8 on C7 equatorial; C11 on C12 equatorial; N6 on C7 equatorial; C13 on C12 equatorial; hydrogen bond O1-H···N6 1.93 Å | 0.00
2: H14-O1-B2-O3 178°; O1-B2-O3-H15 176°; O1-B2-C4-C5 153°; B2 on C4 axial; C8 on C7 equatorial; C11 on C12 equatorial; N6 on C7 equatorial; C13 on C12 equatorial; hydrogen bond O3-H···N6 1.94 Å | 11.23
3: H14-O1-B2-O3 -1°; O1-B2-O3-H15 3°; O1-B2-C4-C5 -137°; B2 on C4 axial; C8 on C7 equatorial; C11 on C12 equatorial; N6 on C7 equatorial; C13 on C12 equatorial | 30.59

## OB(O)[C@H]1CN[C@@H]2COCC[C@@H]2C1

1: H14-O1-B2-O3 -180°; O1-B2-O3-H15 180°; O1-B2-C4-C5 -123°; B2 on C4 equatorial; C8 on C7 equatorial; C11 on C12 axial; N6 on C7 axial; C13 on C12 equatorial | 0.00
2: H14-O1-B2-O3 -1°; O1-B2-O3-H15 0°; O1-B2-C4-C5 167°; B2 on C4 equatorial; C8 on C7 equatorial; C11 on C12 axial; N6 on C7 axial; C13 on C12 equatorial | 2.06
3: H14-O1-B2-O3 -1°; O1-B2-O3-H15 1°; O1-B2-C4-C5 20°; B2 on C4 equatorial; C8 on C7 equatorial; C11 on C12 axial; N6 on C7 axial; C13 on C12 equatorial | 5.49
4: H14-O1-B2-O3 1°; O1-B2-O3-H15 -1°; O1-B2-C4-C5 -171°; B2 on C4 equatorial; C8 on C7 equatorial; C11 on C12 axial; N6 on C7 axial; C13 on C12 equatorial | 5.66
5: H14-O1-B2-O3 0°; O1-B2-O3-H15 0°; O1-B2-C4-C5 -176° | 22.30